Geometry (computed, gas phase, Å, at the energy minimum)

38
C12H16F3N5O2
N 3.41 0.34 -1.03
H 1.14 0.71 -0.08
H -0.94 -2.92 0.54
C 2.20 -0.08 -1.62
O 2.26 -0.71 -2.67
N 2.67 1.34 0.95
N 4.21 2.29 2.50
C 3.00 1.97 2.08
C -0.70 -1.86 0.41
N -1.20 0.74 -0.91
H 2.17 2.25 2.72
H -3.36 -1.60 -0.23
H -1.11 1.64 -1.35
C -5.21 -0.39 0.71
H -0.18 -0.13 -2.57
F -5.48 -1.69 0.91
H 0.28 -2.24 -1.48
C -2.94 -0.68 0.18
H 4.19 0.06 -1.59
H 6.21 2.17 2.00
C 5.21 1.93 1.68
H 0.25 -1.70 0.91
C 3.67 0.99 0.14
N 1.07 0.25 -0.98
C -2.58 0.29 -0.97
H -1.36 -0.07 1.45
H -1.44 -1.94 -1.63
H -3.21 1.17 -0.85
F -5.51 -0.14 -0.57
C -1.78 -1.01 1.09
H 5.82 0.99 -0.16
C 5.00 1.27 0.49
C -0.23 -0.18 -1.48
H -2.17 -1.54 1.96
O -3.96 -0.07 1.02
H -2.84 -0.17 -1.93
C -0.54 -1.62 -1.09
F -6.03 0.32 1.47
SMILES: O=C(Nc1ccncn1)N[C@H]1CCC[C@@H](OC(F)(F)F)CN1

23
C7H13F2N
C 0.55 0.12 -0.85
H 2.02 0.88 -2.16
C 0.13 -0.12 0.58
H 1.42 -2.35 -0.32
H -0.75 2.45 -0.20
H 0.02 -0.10 -2.92
H 2.38 1.04 -0.35
H -0.90 -2.00 0.30
H 1.87 -2.19 1.23
F -2.19 2.72 1.14
H -1.98 0.30 0.32
C -0.38 -0.35 -1.94
H -0.53 -1.43 -1.90
C 1.71 0.71 -1.14
C -0.06 -1.62 0.88
H 0.94 0.25 1.23
C -1.02 2.12 0.80
H -1.36 0.11 -1.85
C -1.15 0.63 0.95
H -0.34 -1.73 1.93
F -0.06 2.59 1.65
H -1.42 0.43 1.99
N 1.10 -2.47 0.63
SMILES: C=C(C)[C@H](CN)CC(F)F

20
C8H9N3
H 1.83 -1.74 0.73
H 0.52 2.21 1.97
H -1.93 -1.95 0.51
C 1.46 -2.00 -0.26
H -0.35 -1.80 -1.41
N -0.57 0.63 -1.32
C -0.27 2.59 -0.00
N -0.43 5.16 0.26
H 2.10 -1.53 -1.01
H 1.53 -3.08 -0.39
H -0.82 -3.33 0.50
C -0.10 -0.06 -0.27
H -1.04 2.51 -2.02
C 0.21 1.78 1.03
C -0.88 -2.25 0.62
C -0.65 1.95 -1.18
N 0.30 0.46 0.90
C 0.01 -1.56 -0.41
H -0.56 -1.99 1.63
C -0.36 4.01 0.14
SMILES: CC(C)c1ncc(C#N)cn1

22
C7H9NO5
O 2.19 2.15 2.68
O 1.02 0.07 1.53
C -3.44 -0.55 -1.22
H 0.40 -1.65 -0.31
H -2.27 -1.64 0.37
H 1.06 1.84 0.47
C -2.29 -1.07 -0.54
O 0.95 0.30 -0.78
C 0.25 -0.91 -1.09
O -1.60 0.02 -2.36
H -4.47 -0.64 -0.94
C 2.38 0.01 1.68
H -3.43 0.64 -3.11
N 2.93 1.21 2.45
H 2.93 0.03 0.74
O 4.11 1.12 2.76
H -0.49 0.93 0.56
C -1.21 -0.70 -1.27
H 2.66 -0.85 2.28
C -2.96 0.10 -2.31
H 0.70 -1.27 -2.01
C 0.59 0.86 0.43
SMILES: O=[N+]([O-])COCOCc1ccco1

16
C4H8O2S2
C 2.21 0.37 0.27
O -2.10 0.80 1.10
H 2.11 1.89 -1.54
O 0.21 1.62 0.26
S -1.72 -0.65 0.98
H 2.67 1.12 0.92
C -2.22 -1.14 -0.68
H -1.79 -0.43 -1.38
H 0.50 -1.65 0.91
H 2.61 -0.61 0.51
H -0.74 1.58 0.51
H -1.86 -2.15 -0.87
H -3.31 -1.12 -0.71
C 0.73 0.40 0.44
C 0.02 -0.70 0.74
S 2.70 0.69 -1.45
SMILES: C[S@](=O)/C=C(\O)CS